Calculated conformers (gas phase, atoms numbered as in the SMILES, hydrogens last, from a machine-learned potential, ±0.1 kcal/mol):

CCC[C@@H](C#N)C(F)F

| conformer | shape | relative energy (kcal/mol) |
| --- | --- | --- |
| 1 | C1-C2-C3-C4 179°; C2-C3-C4-C5 62°; C3-C4-C7-F8 60° | 0.00 |
| 2 | C1-C2-C3-C4 61°; C2-C3-C4-C5 57°; C3-C4-C7-F8 60° | 0.25 |
| 3 | C1-C2-C3-C4 173°; C2-C3-C4-C5 -55°; C3-C4-C7-F8 -63° | 1.41 |
| 4 | C1-C2-C3-C4 -173°; C2-C3-C4-C5 174°; C3-C4-C7-F8 74° | 1.53 |
| 5 | C1-C2-C3-C4 -59°; C2-C3-C4-C5 176°; C3-C4-C7-F8 -44° | 1.75 |

CN(CO)C(=O)Cc1ccccc1

| conformer | shape | relative energy (kcal/mol) |
| --- | --- | --- |
| 1 | C1-N2-C3-O4 70°; N2-C3-O4-H19 73°; C1-N2-C5-O6 6°; N2-C5-C7-C8 72°; C5-C7-C8-C9 46° | 0.00 |
| 2 | C1-N2-C3-O4 90°; N2-C3-O4-H19 70°; C1-N2-C5-O6 -160°; N2-C5-C7-C8 -81°; C5-C7-C8-C9 134°; hydrogen bond O4-H···O6 2.26 Å | 0.25 |
| 3 | C1-N2-C3-O4 96°; N2-C3-O4-H19 70°; C1-N2-C5-O6 -166°; N2-C5-C7-C8 70°; C5-C7-C8-C9 -134°; hydrogen bond O4-H···O6 2.26 Å | 0.41 |
| 4 | C1-N2-C3-O4 -105°; N2-C3-O4-H19 -68°; C1-N2-C5-O6 171°; N2-C5-C7-C8 -66°; C5-C7-C8-C9 -43°; hydrogen bond O4-H···O6 2.20 Å | 0.60 |
| 5 | C1-N2-C3-O4 89°; N2-C3-O4-H19 70°; C1-N2-C5-O6 -160°; N2-C5-C7-C8 171°; C5-C7-C8-C9 -89°; hydrogen bond O4-H···O6 2.28 Å | 1.98 |

C1N[C@@H]2CC[C@@H]3CC[C@@H]3[C@H]2CS1

| conformer | shape | relative energy (kcal/mol) |
| --- | --- | --- |
| 1 | differs in other angles | 0.00 |
| 2 | differs in other angles | 1.72 |
| 3 | differs in other angles | 3.19 |
| 4 | differs in other angles | 5.05 |

C1N[C@@H]2CC[C@@H]3CC[C@H]3[C@@H]2CS1

| conformer | shape | relative energy (kcal/mol) |
| --- | --- | --- |
| 1 | C4 on C3 equatorial; C9 on C10 axial; N2 on C3 axial; C7 on C6 equatorial; C8 on C9 equatorial; C11 on C10 equatorial | 0.00 |
| 2 | differs in other angles | 3.68 |
| 3 | differs in other angles | 5.50 |
| 4 | differs in other angles | 6.05 |

C1N[C@@H]2CC[C@H]3CC[C@@H]3[C@H]2CS1

| conformer | shape | relative energy (kcal/mol) |
| --- | --- | --- |
| 1 | C4 on C3 equatorial; C9 on C10 equatorial; N2 on C3 equatorial; C7 on C6 equatorial; C8 on C9 equatorial; C11 on C10 equatorial | 0.00 |
| 2 | C4 on C3 equatorial; C9 on C10 equatorial; N2 on C3 equatorial; C7 on C6 equatorial; C8 on C9 equatorial; C11 on C10 equatorial | 2.59 |
| 3 | differs in other angles | 6.12 |

O=[N+]([O-])[C@@]12CNCC[C@H]1CNC2

| conformer | shape | relative energy (kcal/mol) |
| --- | --- | --- |
| 1 | O1-N2-C4-C5 -158°; N2 on C4 axial; C12 on C4 equatorial; C10 on C9 equatorial | 0.00 |
| 2 | O1-N2-C4-C5 58°; N2 on C4 axial; C12 on C4 equatorial; C10 on C9 equatorial | 1.69 |
| 3 | O1-N2-C4-C5 51° | 5.34 |
| 4 | O1-N2-C4-C5 61° | 6.60 |